Reaction enthalpies from bond strengths, calculated (gas phase, 298.15 K, bond dissociation enthalpies in kJ/mol, ±2 kJ/mol)

COC(=O)CC(C)(C)S + chloromethane (CCl) → methane (C) + COC(=O)C(Cl)C(C)(C)S: ΔH -8 kJ/mol
  broken: H-C in COC(=O)CC(C)(C)S 392, C-Cl in chloromethane (CCl) 350
  formed: H-C in methane (C) 438, C-Cl in COC(=O)C(Cl)C(C)(C)S 312